Effects of one substituent (computed, gas phase, 298.15 K, machine-learned potential, ±2 kJ/mol)

Bond dissociation enthalpy:

substituent: molecule | product | bond dissociation enthalpy (kJ/mol)
dimethylamino: CN(C)c1cccc(-c2ccccc2)c1 | CN(C)c1[c]ccc(-c2ccccc2)c1 + [H] | 466.2
vinyl: C=Cc1cccc(-c2ccccc2)c1 | C=Cc1[c]ccc(-c2ccccc2)c1 + [H] | 470.5
methylthio: CSc1cccc(-c2ccccc2)c1 | CSc1[c]ccc(-c2ccccc2)c1 + [H] | 470.9
ethyl: CCc1cccc(-c2ccccc2)c1 | CCc1[c]ccc(-c2ccccc2)c1 + [H] | 472.0
methoxy: COc1cccc(-c2ccccc2)c1 | COc1[c]ccc(-c2ccccc2)c1 + [H] | 472.4
H: biphenyl, c1ccc(-c2ccccc2)cc1 | [c]1ccc(-c2ccccc2)cc1 + [H] | 472.7
acetamido: CC(=O)Nc1cccc(-c2ccccc2)c1 | CC(=O)Nc1[c]ccc(-c2ccccc2)c1 + [H] | 473.8
amino: Nc1cccc(-c2ccccc2)c1 | Nc1[c]ccc(-c2ccccc2)c1 + [H] | 474.8
hydroxy: Oc1cccc(-c2ccccc2)c1 | Oc1[c]ccc(-c2ccccc2)c1 + [H] | 475.2
bromo: Brc1cccc(-c2ccccc2)c1 | Brc1[c]ccc(-c2ccccc2)c1 + [H] | 478.5
chloro: Clc1cccc(-c2ccccc2)c1 | Clc1[c]ccc(-c2ccccc2)c1 + [H] | 480.3
cyano: N#Cc1cccc(-c2ccccc2)c1 | N#Cc1[c]ccc(-c2ccccc2)c1 + [H] | 480.5

Deprotonation enthalpy:

substituent: molecule, product, deprotonation enthalpy (kJ/mol)
2-thienyl: C#CCC(O)CC(=O)Cc1cccs1, C#CCC(O)[CH-]C(=O)Cc1cccs1, 1453.9
ethynyl: C#CCC(=O)CC(O)CC#C, C#CCC(=O)[CH-]C(O)CC#C, 1456.1
acetoxy: C#CCC(O)CC(=O)COC(C)=O, C#CCC(O)[CH-]C(=O)COC(C)=O, 1456.2
2-oxopropyl: C#CCC(O)CC(=O)CCC(C)=O, C#CCC(O)[CH-]C(=O)CCC(C)=O, 1466.2
methyl: C#CCC(O)CC(=O)CC, C#CCC(O)[CH-]C(=O)CC, 1480.8
H: C#CCC(O)CC(C)=O, C#CCC(O)[CH-]C(C)=O, 1482.0

hydroxy: OCC(CO)c1ccco1, [O-]CC(CO)c1ccco1, 1490.0
4-nitrophenyl: O=[N+]([O-])c1ccc(CC(CO)c2ccco2)cc1, O=[N+]([O-])c1ccc(CC(C[O-])c2ccco2)cc1, 1494.1
2-furyl: OCC(Cc1ccco1)c1ccco1, [O-]CC(Cc1ccco1)c1ccco1, 1533.5
acetoxy: CC(=O)OCC(CO)c1ccco1, CC(=O)OCC(C[O-])c1ccco1, 1535.3
dihydroxyboryl: OCC(CB(O)O)c1ccco1, [O-]CC(CB(O)O)c1ccco1, 1540.9
methoxy: COCC(CO)c1ccco1, COCC(C[O-])c1ccco1, 1548.5
H: CC(CO)c1ccco1, CC(C[O-])c1ccco1, 1552.4